Calculated electron affinities of radicals (isolated molecules, 298.15 K, machine-learned potential, ±2 kJ/mol):

radical	anion	electron affinity (kJ/mol)
C=CC1C[N]CN1	C=CC1C[N-]CN1	93
C=CC1CNC[N]1	C=CC1CNC[N-]1	102
NC[C](N)C(=O)OCS	NC[C-](N)C(=O)OCS	129
[NH]CC(N)C(=O)OCS	[NH-]CC(N)C(=O)OCS	137
CCCC([NH])CCl	CCCC([NH-])CCl	139
[NH]C(CN)C(=O)OCS	[NH-]C(CN)C(=O)OCS	156
NCC(N)C(=O)OC[S]	NCC(N)C(=O)OC[S-]	246